Deprotonation enthalpies of CC(C)(C)C1COC([N+](=O)[O-])C1 (computed, gas phase, 298.15 K, ±2 kJ/mol)

ion formed: atom | deprotonation enthalpy (kJ/mol)
- CC(C)(C)C1CO[C-]([N+](=O)[O-])C1: C | 1520.0